Computed conformers (isolated molecules, atoms numbered as in the SMILES, hydrogens last, from a machine-learned potential, ±0.4 kJ/mol):

CC(C)CC(=O)/C=C/c1cccs1

| conformer | shape | relative energy (kJ/mol) |
| --- | --- | --- |
| 1 | C1-C2-C4-C5 70°; C2-C4-C5-O6 10°; C4-C5-C7-C8 -178°; C7-C8-C9-C10 -179° | 0.0 |
| 2 | C1-C2-C4-C5 70°; C2-C4-C5-O6 10°; C4-C5-C7-C8 -1°; C7-C8-C9-C10 179° | 1.5 |
| 3 | C1-C2-C4-C5 61°; C2-C4-C5-O6 -108°; C4-C5-C7-C8 -176°; C7-C8-C9-C10 -180° | 1.5 |
| 4 | C1-C2-C4-C5 63°; C2-C4-C5-O6 -101°; C4-C5-C7-C8 4°; C7-C8-C9-C10 180° | 3.0 |

CO[C@](O)(CN)CC#N

| conformer | shape | relative energy (kJ/mol) |
| --- | --- | --- |
| 1 | C1-O2-C3-O4 -58°; O2-C3-O4-H13 -80°; O2-C3-C5-N6 70°; C3-C5-N6-H16 164°; O2-C3-C7-C8 53°; hydrogen bond O4-H···N6 2.08 Å | 0.0 |
| 2 | C1-O2-C3-O4 -55°; O2-C3-O4-H13 -78°; O2-C3-C5-N6 68°; C3-C5-N6-H16 165°; O2-C3-C7-C8 -77°; hydrogen bond O4-H···N6 2.10 Å | 8.6 |
| 3 | C1-O2-C3-O4 -55°; O2-C3-O4-H13 -128°; O2-C3-C5-N6 149°; C3-C5-N6-H16 86°; O2-C3-C7-C8 166°; hydrogen bond O4-H···N6 1.93 Å | 9.8 |
| 4 | C1-O2-C3-O4 56°; O2-C3-O4-H13 63°; O2-C3-C5-N6 -57°; C3-C5-N6-H16 63°; O2-C3-C7-C8 -67° | 11.4 |
| 5 | C1-O2-C3-O4 -59°; O2-C3-O4-H13 -146°; O2-C3-C5-N6 167°; C3-C5-N6-H16 92°; O2-C3-C7-C8 56°; hydrogen bond O4-H···N6 2.10 Å | 13.3 |

19
CO[C@](O)(CN)CC#N conformer 1, 0.0 kJ/mol
C 1.620 -0.649 -1.380
O 0.608 0.236 -0.927
C -0.205 -0.255 0.112
O -0.850 -1.439 -0.242
C -1.229 0.849 0.345
N -2.115 0.868 -0.815
C 0.602 -0.589 1.369
C 1.423 0.531 1.819
N 2.066 1.423 2.174
H 2.440 -0.713 -0.662
H 1.215 -1.642 -1.571
H 2.002 -0.227 -2.305
H -1.603 -1.148 -0.781
H -0.703 1.787 0.529
H -1.816 0.594 1.226
H -2.957 1.388 -0.621
H -1.650 1.309 -1.596
H -0.087 -0.876 2.161
H 1.240 -1.448 1.168

19
CO[C@](O)(CN)CC#N conformer 2, 8.6 kJ/mol
C -0.613 2.055 -0.227
O -0.267 0.954 0.606
C 0.050 -0.252 -0.053
O -0.960 -0.664 -0.916
C 0.201 -1.258 1.085
N -1.121 -1.458 1.664
C 1.347 -0.160 -0.863
C 1.212 0.550 -2.133
N 1.135 1.109 -3.141
H 0.275 2.517 -0.660
H -1.284 1.745 -1.026
H -1.112 2.774 0.415
H -1.634 -1.049 -0.336
H 0.951 -0.888 1.789
H 0.543 -2.204 0.669
H -1.143 -2.275 2.254
H -1.378 -0.657 2.224
H 2.110 0.332 -0.260
H 1.687 -1.171 -1.089

19
CO[C@](O)(CN)CC#N conformer 3, 9.8 kJ/mol
C 0.599 1.734 -1.816
O -0.150 1.465 -0.641
C -0.095 0.139 -0.190
O -0.480 -0.752 -1.188
C -1.086 0.080 0.988
N -1.673 -1.251 1.086
C 1.352 -0.191 0.237
C 1.400 -1.426 1.013
N 1.374 -2.388 1.655
H 1.674 1.729 -1.619
H 0.365 1.016 -2.599
H 0.310 2.730 -2.135
H -1.164 -1.308 -0.773
H -1.874 0.790 0.749
H -0.588 0.418 1.899
H -1.096 -1.881 1.627
H -2.587 -1.213 1.511
H 1.971 -0.311 -0.649
H 1.749 0.621 0.845

19
CO[C@](O)(CN)CC#N conformer 4, 11.4 kJ/mol
C 0.233 -1.589 -1.415
O 0.615 -0.312 -0.926
C 0.191 -0.015 0.384
O 0.632 -0.971 1.305
C -1.326 0.008 0.503
N -1.872 0.977 -0.435
C 0.784 1.367 0.675
C 2.240 1.284 0.748
N 3.384 1.147 0.845
H -0.836 -1.630 -1.639
H 0.480 -2.375 -0.705
H 0.792 -1.737 -2.333
H 1.596 -0.959 1.314
H -1.685 -1.017 0.372
H -1.579 0.310 1.518
H -1.658 0.700 -1.385
H -2.877 1.027 -0.352
H 0.480 2.061 -0.104
H 0.405 1.726 1.630

C=CO[C@H](C#N)/C=C/c1ccncc1

| conformer | shape | relative energy (kJ/mol) |
| --- | --- | --- |
| 1 | C1-C2-O3-C4 5°; C2-O3-C4-C5 -73°; O3-C4-C7-C8 124°; C7-C8-C9-C10 10° | 0.0 |
| 2 | C1-C2-O3-C4 3°; C2-O3-C4-C5 -72°; O3-C4-C7-C8 -123°; C7-C8-C9-C10 12° | 2.2 |
| 3 | C1-C2-O3-C4 -2°; C2-O3-C4-C5 -156°; O3-C4-C7-C8 123°; C7-C8-C9-C10 12° | 6.2 |
| 4 | C1-C2-O3-C4 -3°; C2-O3-C4-C5 63°; O3-C4-C7-C8 141°; C7-C8-C9-C10 171° | 6.4 |
| 5 | C1-C2-O3-C4 -3°; C2-O3-C4-C5 64°; O3-C4-C7-C8 141°; C7-C8-C9-C10 -168° | 6.5 |

CC(=O)[C@H]1C(=O)N[C@H]1CC#N

| conformer | shape | relative energy (kJ/mol) |
| --- | --- | --- |
| 1 | C1-C2-C4-C5 59°; N7-C8-C9-C10 -64° | 0.0 |
| 2 | C1-C2-C4-C5 30°; N7-C8-C9-C10 48° | 3.0 |
| 3 | C1-C2-C4-C5 86°; N7-C8-C9-C10 173° | 5.9 |

19
CC(=O)[C@H]1C(=O)N[C@H]1CC#N conformer 1, 0.0 kJ/mol
C -2.208 -0.210 -1.752
C -1.311 -0.650 -0.632
O -1.703 -1.278 0.327
C 0.142 -0.269 -0.797
C 0.470 1.241 -0.929
O 0.101 2.137 -1.637
N 1.369 1.154 0.093
C 1.135 -0.259 0.396
C 0.596 -0.492 1.804
C 1.608 -0.061 2.770
N 2.442 0.312 3.479
H -2.065 0.853 -1.946
H -3.242 -0.430 -1.504
H -1.928 -0.739 -2.664
H 0.540 -0.800 -1.662
H 1.994 1.833 0.497
H 2.016 -0.878 0.230
H -0.316 0.077 1.968
H 0.361 -1.542 1.958

19
CC(=O)[C@H]1C(=O)N[C@H]1CC#N conformer 2, 3.0 kJ/mol
C 0.821 -1.430 -1.787
C 0.720 -0.030 -1.270
O 1.635 0.764 -1.295
C -0.618 0.409 -0.706
C -1.570 -0.599 -0.033
O -2.081 -1.639 -0.339
N -1.642 0.191 1.086
C -0.657 1.177 0.646
C 0.629 1.210 1.469
C 1.175 -0.132 1.661
N 1.561 -1.216 1.778
H 1.741 -1.551 -2.349
H -0.051 -1.682 -2.390
H 0.816 -2.107 -0.931
H -1.139 0.949 -1.498
H -2.083 0.032 1.977
H -1.056 2.187 0.573
H 0.428 1.648 2.446
H 1.372 1.822 0.959

19
CC(=O)[C@H]1C(=O)N[C@H]1CC#N conformer 3, 5.9 kJ/mol
C 2.394 0.943 0.800
C 1.314 0.304 -0.023
O 1.491 -0.095 -1.151
C -0.041 0.272 0.653
C -0.832 1.583 0.400
O -0.672 2.737 0.677
N -1.810 0.898 -0.269
C -1.266 -0.434 0.013
C -1.102 -1.325 -1.212
C -0.410 -2.558 -0.842
N 0.125 -3.521 -0.494
H 3.288 1.074 0.200
H 2.614 0.313 1.662
H 2.041 1.905 1.176
H 0.070 0.079 1.719
H -2.745 1.193 -0.498
H -1.839 -0.967 0.773
H -0.534 -0.817 -1.985
H -2.087 -1.584 -1.599

CN(C)[C@H]1C[C@@](F)(N(C)C)CN1

| conformer | shape | relative energy (kJ/mol) |
| --- | --- | --- |
| 1 | C1-N2-C4-C5 56°; C5-C6-N8-C9 -52° | 0.0 |
| 2 | C1-N2-C4-C5 -54°; C5-C6-N8-C9 -55° | 0.2 |
| 3 | C1-N2-C4-C5 166°; C5-C6-N8-C9 -53° | 7.5 |
| 4 | C1-N2-C4-C5 -58°; C5-C6-N8-C9 175° | 7.9 |
| 5 | C1-N2-C4-C5 -54°; C5-C6-N8-C9 65° | 15.1 |

CO/C(CS(C)(=O)=O)=N/Cc1ccncc1

| conformer | shape | relative energy (kJ/mol) |
| --- | --- | --- |
| 1 | C1-O2-C3-C4 178°; O2-C3-C4-S5 -93°; C3-C4-S5-C6 51°; C3-N9-C10-C11 -133°; N9-C10-C11-C12 113° | 0.0 |
| 2 | C1-O2-C3-C4 179°; O2-C3-C4-S5 -95°; C3-C4-S5-C6 51°; C3-N9-C10-C11 -128°; N9-C10-C11-C12 132° | 0.2 |
| 3 | C1-O2-C3-C4 180°; O2-C3-C4-S5 90°; C3-C4-S5-C6 -60°; C3-N9-C10-C11 -83°; N9-C10-C11-C12 143° | 0.4 |
| 4 | C1-O2-C3-C4 -179°; O2-C3-C4-S5 92°; C3-C4-S5-C6 -63°; C3-N9-C10-C11 -163°; N9-C10-C11-C12 -177° | 0.6 |
| 5 | C1-O2-C3-C4 180°; O2-C3-C4-S5 -91°; C3-C4-S5-C6 60°; C3-N9-C10-C11 173°; N9-C10-C11-C12 -17° | 1.0 |